Calculated conformers of CC(=O)O[C@H]1CC[C@@H](CO)[C@H](C(C)=O)C1 (gas phase, atoms numbered as in the SMILES, hydrogens last, machine-learned potential, ±0.4 kJ/mol)

conformer	shape	relative energy (kJ/mol)
1	C1-C2-O4-C5 -178°; C2-O4-C5-C6 160°; C7-C8-C9-O10 71°; C8-C9-O10-H27 79°; C8-C11-C12-C13 -90°; O4 on C5 axial; C9 on C8 equatorial; C12 on C11 equatorial; hydrogen bond O10-H···O14 2.14 Å	0.00
2	C1-C2-O4-C5 -180°; C2-O4-C5-C6 82°; C7-C8-C9-O10 -62°; C8-C9-O10-H27 -71°; C8-C11-C12-C13 146°; O4 on C5 axial; C9 on C8 equatorial; C12 on C11 equatorial	5.26
3	C1-C2-O4-C5 179°; C2-O4-C5-C6 77°; C7-C8-C9-O10 173°; C8-C9-O10-H27 58°; C8-C11-C12-C13 147°	16.57
4	C1-C2-O4-C5 180°; C2-O4-C5-C6 77°; C7-C8-C9-O10 174°; C8-C9-O10-H27 57°; C8-C11-C12-C13 150°	20.07
5	C1-C2-O4-C5 180°; C2-O4-C5-C6 162°; C7-C8-C9-O10 -64°; C8-C9-O10-H27 -70°; C8-C11-C12-C13 -173°	23.25